Bonds broken and formed (computed, isolated molecules, 298.15 K, bond dissociation enthalpies in kJ/mol, from a machine-learned potential, ±2 kJ/mol)

CC(C)(C)CC(C)(C)C1CC1 + F → CC(C)(C)F + CC(C)(C)C1CC1; broken C-C in CC(C)(C)CC(C)(C)C1CC1 340.5, F-H in F 570.3; formed C-F in CC(C)(C)F 488.6, C-H in CC(C)(C)C1CC1 429.0; ΔH 910.8 - 917.6 = -6.8 kJ/mol